## Calculated bond lengths and angles (isolated molecules, atoms numbered as in the SMILES, hydrogens last)

### COCC[C@H](O)Oc1ccccc1

bond: length (Å)
C1-O2: 1.412
O2-C3: 1.421
C3-C4: 1.514
C4-C5: 1.520
C5-O6: 1.392
C5-O7: 1.419
O7-C8: 1.368
C8:C9: 1.392
C9:C10: 1.394
C10:C11: 1.388
C11:C12: 1.393
C12:C13: 1.387
C13:C8: 1.394
C1-H14: 1.093
C1-H15: 1.085
C1-H16: 1.093
C3-H17: 1.093
C3-H18: 1.095
C4-H19: 1.090
C4-H20: 1.090
C5-H21: 1.092
O6-H22: 0.967
C9-H23: 1.078
C10-H24: 1.081
C11-H25: 1.080
C12-H26: 1.081
C13-H27: 1.081

angle: value (degrees)
C1-O2-C3: 111.7
O2-C3-C4: 108.8
C3-C4-C5: 113.3
C4-C5-O6: 112.8
C4-C5-O7: 106.1
O6-C5-O7: 112.4
C5-O7-C8: 117.6
O7-C8-C9: 124.2
O7-C8-C13: 115.5
C9-C8-C13: 120.2
C8-C9-C10: 119.0
C9-C10-C11: 121.1
C10-C11-C12: 119.2
C11-C12-C13: 120.4

### CN(C)/C=C\C(=O)Cc1cccs1

bond: length (Å)
C1-N2: 1.446
N2-C3: 1.447
N2-C4: 1.343
C4=C5: 1.367
C5-C6: 1.450
C6=O7: 1.226
C6-C8: 1.527
C8-C9: 1.497
C9:C10: 1.367
C10:C11: 1.423
C11:C12: 1.364
C12:S13: 1.714
S13:C9: 1.724
C1-H14: 1.091
C1-H15: 1.087
C1-H16: 1.091
C3-H17: 1.089
C3-H18: 1.089
C3-H19: 1.088
C4-H20: 1.085
C5-H21: 1.081
C8-H22: 1.091
C8-H23: 1.088
C10-H24: 1.080
C11-H25: 1.079
C12-H26: 1.077

angle: value (degrees)
C1-N2-C3: 116.9
C1-N2-C4: 120.2
C3-N2-C4: 122.9
N2-C4-C5: 129.2
C4-C5-C6: 127.4
C5-C6-O7: 124.8
C5-C6-C8: 115.8
O7-C6-C8: 119.4
C6-C8-C9: 110.3
C8-C9-C10: 128.4
C8-C9-S13: 120.9
C10-C9-S13: 110.6
C9-C10-C11: 113.2
C10-C11-C12: 112.3